## Bond strengths (calculated, isolated molecules, 298.15 K, ±0.6 kcal/mol)

### FC(F)C12CCCCC1c1ncsc1CCC2

| bond | radicals formed | bond dissociation enthalpy (kcal/mol) |
| --- | --- | --- |
| C-F | [F] (fluorine atom) + F[CH]C12CCCCC1c1ncsc1CCC2 | 120.1 |
| C-C | F[CH]F + c1nc2c(s1)CCC[C]1CCCCC12 | 90.7 |
| C-H | F[C](F)C12CCCCC1c1ncsc1CCC2 + [H] (hydrogen atom) | 100.5 |
| C-H | FC(F)C12[CH]CCCC1c1ncsc1CCC2 + [H] (hydrogen atom) | 99.7 |
| C-H | FC(F)C12C[CH]CCC1c1ncsc1CCC2 + [H] (hydrogen atom) | 98.3 |
| C-H | FC(F)C12CC[CH]CC1c1ncsc1CCC2 + [H] (hydrogen atom) | 98.9 |
| C-H | FC(F)C12CCC[CH]C1c1ncsc1CCC2 + [H] (hydrogen atom) | 99.1 |
| C-H | FC(F)C12CCCC[C]1c1ncsc1CCC2 + [H] (hydrogen atom) | 90.2 |
| C-H | FC(F)C12CCCCC1c1n[c]sc1CCC2 + [H] (hydrogen atom) | 110.9 |
| C-H | FC(F)C12CC[CH]c3scnc3C1CCCC2 + [H] (hydrogen atom) | 89.1 |
| C-H | FC(F)C12C[CH]Cc3scnc3C1CCCC2 + [H] (hydrogen atom) | 98.1 |
| C-H | FC(F)C12[CH]CCc3scnc3C1CCCC2 + [H] (hydrogen atom) | 97.9 |

### CC(=O)OB(O[Si](C)(C)CC(=O)O)C1CCC2CCCC21

| bond | radicals formed | bond dissociation enthalpy (kcal/mol) |
| --- | --- | --- |
| C-C | [CH3] (methyl radical) + C[Si](C)(CC(=O)O)OB(O[C]=O)C1CCC2CCCC21 | 97.3 |
| C-O | C[C]=O (acetyl radical) + C[Si](C)(CC(=O)O)OB([O])C1CCC2CCCC21 | 101.6 |
| B-O | CC([O])=O + C[Si](C)(CC(=O)O)O[B]C1CCC2CCCC12 | 137.9 |
| B-O | CC(=O)O[B]C1CCC2CCCC12 + C[Si](C)([O])CC(=O)O | 158.2 |
| O-Si | CC(=O)OB([O])C1CCC2CCCC21 + C[Si](C)CC(=O)O | 130.4 |
| C-Si | CC(=O)OB(O[Si](C)CC(=O)O)C1CCC2CCCC21 + [CH3] (methyl radical) | 99.6 |
| C-Si | CC(=O)OB(O[Si](C)C)C1CCC2CCCC21 + [CH2]C(=O)O | 95.9 |
| C-C | [CH2][Si](C)(C)OB(OC(C)=O)C1CCC2CCCC21 + O=[C]O | 97.1 |
| C-O | CC(=O)OB(O[Si](C)(C)C[C]=O)C1CCC2CCCC21 + [OH] (hydroxyl radical) | 112.2 |
| C-B | CC(=O)O[B]O[Si](C)(C)CC(=O)O + [CH]1CCC2CCCC12 | 103.6 |
| C-H | [CH2]C(=O)OB(O[Si](C)(C)CC(=O)O)C1CCC2CCCC21 + [H] (hydrogen atom) | 102.7 |
| C-H | [CH2][Si](C)(CC(=O)O)OB(OC(C)=O)C1CCC2CCCC21 + [H] (hydrogen atom) | 105.0 |
| C-H | CC(=O)OB(O[Si](C)(C)[CH]C(=O)O)C1CCC2CCCC21 + [H] (hydrogen atom) | 99.7 |
| O-H | CC(=O)OB(O[Si](C)(C)CC([O])=O)C1CCC2CCCC21 + [H] (hydrogen atom) | 111.6 |
| C-H | CC(=O)OB(O[Si](C)(C)CC(=O)O)[C]1CCC2CCCC12 + [H] (hydrogen atom) | 92.4 |
| C-H | CC(=O)OB(O[Si](C)(C)CC(=O)O)C1[CH]CC2CCCC21 + [H] (hydrogen atom) | 102.3 |
| C-H | CC(=O)OB(O[Si](C)(C)CC(=O)O)C1C[CH]C2CCCC21 + [H] (hydrogen atom) | 101.7 |
| C-H | CC(=O)OB(O[Si](C)(C)CC(=O)O)C1CC[C]2CCCC21 + [H] (hydrogen atom) | 101.4 |
| C-H | CC(=O)OB(O[Si](C)(C)CC(=O)O)C1CCC2[CH]CCC21 + [H] (hydrogen atom) | 101.5 |
| C-H | CC(=O)OB(O[Si](C)(C)CC(=O)O)C1CCC2C[CH]CC21 + [H] (hydrogen atom) | 102.5 |
| C-H | CC(=O)OB(O[Si](C)(C)CC(=O)O)C1CCC2CC[CH]C21 + [H] (hydrogen atom) | 100.9 |
| C-H | CC(=O)OB(O[Si](C)(C)CC(=O)O)C1CCC2CCC[C]21 + [H] (hydrogen atom) | 102.0 |

### CCC1CC(Br)CO1

| bond | radicals formed | bond dissociation enthalpy (kcal/mol) |
| --- | --- | --- |
| C-C | [CH3] (methyl radical) + [CH2]C1CC(Br)CO1 | 90.6 |
| C-C | [CH2]C (ethyl radical) + BrC1C[CH]OC1 | 86.1 |
| C-Br | CCC1C[CH]CO1 + [Br] (bromine atom) | 68.7 |
| C-H | [CH2]CC1CC(Br)CO1 + [H] (hydrogen atom) | 101.4 |
| C-H | C[CH]C1CC(Br)CO1 + [H] (hydrogen atom) | 99.9 |
| C-H | CC[C]1CC(Br)CO1 + [H] (hydrogen atom) | 93.4 |
| C-H | CCC1[CH]C(Br)CO1 + [H] (hydrogen atom) | 95.5 |
| C-H | CCC1C[C](Br)CO1 + [H] (hydrogen atom) | 96.9 |
| C-H | CCC1CC(Br)[CH]O1 + [H] (hydrogen atom) | 87.3 |

### N#CSc1nccc(C#N)c1OC(F)(F)F

| bond | radicals formed | bond dissociation enthalpy (kcal/mol) |
| --- | --- | --- |
| C-S | [C]#N + N#Cc1ccnc([S])c1OC(F)(F)F | 96.9 |
| C-S | N#C[S] + N#Cc1ccn[c]c1OC(F)(F)F | 74.5 |
| C-C | N#CSc1ncc[c]c1OC(F)(F)F + [C]#N | 128.4 |
| C-O | N#CSc1[c]c(C#N)ccn1 + [O]C(F)(F)F | 106.5 |
| C-O | N#CSc1nccc(C#N)c1[O] + F[C](F)F | 74.9 |
| C-F | N#CSc1nccc(C#N)c1O[C](F)F + [F] (fluorine atom) | 127.2 |
| C-H | N#CSc1n[c]cc(C#N)c1OC(F)(F)F + [H] (hydrogen atom) | 110.1 |
| C-H | N#CSc1nc[c]c(C#N)c1OC(F)(F)F + [H] (hydrogen atom) | 116.2 |

### C=CCC(=NO)C(N)=O

| bond | radicals formed | bond dissociation enthalpy (kcal/mol) |
| --- | --- | --- |
| C-C | [CH]=C (vinyl radical) + [CH2]C(=NO)C(N)=O | 87.2 |
| C-C | [CH2]C=C (allyl radical) + NC(=O)[C]=NO | 86.8 |
| N-O | C=CCC(=[N])C(N)=O + [OH] (hydroxyl radical) | 62.5 |
| C-C | C=CC[C]=NO + N[C]=O | 94.9 |
| C-N | C=CCC([C]=O)=NO + [NH2] (amino radical) | 102.7 |
| C-H | [CH]=CCC(=NO)C(N)=O + [H] (hydrogen atom) | 111.6 |
| C-H | C=[C]CC(=NO)C(N)=O + [H] (hydrogen atom) | 108.7 |
| C-H | C=C[CH]C(=NO)C(N)=O + [H] (hydrogen atom) | 85.3 |
| O-H | C=CCC(=N[O])C(N)=O + [H] (hydrogen atom) | 84.4 |
| N-H | C=CCC(=NO)C([NH])=O + [H] (hydrogen atom) | 115.5 |

### OC(c1ncon1)c1cccc2nn[nH]c12

| bond | radicals formed | bond dissociation enthalpy (kcal/mol) |
| --- | --- | --- |
| C-O | [OH] (hydroxyl radical) + [CH](c1ncon1)c1cccc2nn[nH]c12 | 73.5 |
| C-C | O[CH]c1cccc2nn[nH]c12 + [c]1ncon1 | 94.2 |
| C-C | O[CH]c1ncon1 + [c]1cccc2nn[nH]c12 | 90.7 |
| O-H | [O]C(c1ncon1)c1cccc2nn[nH]c12 + [H] (hydrogen atom) | 108.2 |
| C-H | O[C](c1ncon1)c1cccc2nn[nH]c12 + [H] (hydrogen atom) | 73.6 |
| C-H | OC(c1n[c]on1)c1cccc2nn[nH]c12 + [H] (hydrogen atom) | 119.6 |
| C-H | OC(c1ncon1)c1[c]ccc2nn[nH]c12 + [H] (hydrogen atom) | 113.4 |
| C-H | OC(c1ncon1)c1c[c]cc2nn[nH]c12 + [H] (hydrogen atom) | 113.6 |
| C-H | OC(c1ncon1)c1cc[c]c2nn[nH]c12 + [H] (hydrogen atom) | 115.1 |
| N-H | OC(c1ncon1)c1cccc2c1[N]N=N2 + [H] (hydrogen atom) | 107.2 |

### COCC=C=Cc1ccccc1

| bond | radicals formed | bond dissociation enthalpy (kcal/mol) |
| --- | --- | --- |
| C-O | [CH3] (methyl radical) + [O]CC=C=Cc1ccccc1 | 84.0 |
| C-O | C[O] (methoxy radical) + [CH2]C=C=Cc1ccccc1 | 72.8 |
| C-C | [CH2]OC + [CH]=C=Cc1ccccc1 | 70.0 |
| C-C | [CH]=C=CCOC + [c]1ccccc1 (phenyl radical) | 96.0 |
| C-H | [CH2]OCC=C=Cc1ccccc1 + [H] (hydrogen atom) | 96.0 |
| C-H | CO[CH]C=C=Cc1ccccc1 + [H] (hydrogen atom) | 84.1 |
| C-H | COC[C]=C=Cc1ccccc1 + [H] (hydrogen atom) | 83.6 |
| C-H | COCC=C=[C]c1ccccc1 + [H] (hydrogen atom) | 86.9 |
| C-H | COCC=C=Cc1[c]cccc1 + [H] (hydrogen atom) | 113.0 |
| C-H | COCC=C=Cc1c[c]ccc1 + [H] (hydrogen atom) | 112.5 |
| C-H | COCC=C=Cc1cc[c]cc1 + [H] (hydrogen atom) | 113.0 |

### C#CC1(Oc2cn[nH]c2)CCSC1

| bond | radicals formed | bond dissociation enthalpy (kcal/mol) |
| --- | --- | --- |
| C-C | [C]#C + c1n[nH]cc1O[C]1CCSC1 | 121.2 |
| C-O | C#C[C]1CCSC1 + [O]c1cn[nH]c1 | 50.4 |
| C-O | C#CC1([O])CCSC1 + [c]1cn[nH]c1 | 105.9 |
| C-H | [C]#CC1(Oc2cn[nH]c2)CCSC1 + [H] (hydrogen atom) | 133.4 |
| C-H | C#CC1(Oc2[c]n[nH]c2)CCSC1 + [H] (hydrogen atom) | 118.1 |
| N-H | C#CC1(OC2=C[N]N=C2)CCSC1 + [H] (hydrogen atom) | 99.5 |
| C-H | C#CC1(Oc2[c][nH]nc2)CCSC1 + [H] (hydrogen atom) | 120.7 |
| C-H | C#CC1(Oc2cn[nH]c2)[CH]CSC1 + [H] (hydrogen atom) | 101.4 |
| C-H | C#CC1(Oc2cn[nH]c2)C[CH]SC1 + [H] (hydrogen atom) | 92.6 |
| C-H | C#CC1(Oc2cn[nH]c2)[CH]SCC1 + [H] (hydrogen atom) | 90.8 |